Calculated conformers (isolated molecules, atoms numbered as in the SMILES, hydrogens last, machine-learned potential, ±0.1 kcal/mol)

S=C(Nc1ccccc1)NC1CCC1

{"conformer": "1", "shape": "S1-C2-N3-C4 -179°; C2-N3-C4-C5 -131°; S1-C2-N10-C11 -2°; C2-N10-C11-C12 172°", "relative_energy_kcal_per_mol": 0.00}
{"conformer": "2", "shape": "S1-C2-N3-C4 179°; C2-N3-C4-C5 -53°; S1-C2-N10-C11 1°; C2-N10-C11-C12 -177°", "relative_energy_kcal_per_mol": 1.47}
{"conformer": "3", "shape": "S1-C2-N3-C4 -142°; C2-N3-C4-C5 22°; S1-C2-N10-C11 -152°; C2-N10-C11-C12 -137°", "relative_energy_kcal_per_mol": 2.64}
{"conformer": "4", "shape": "S1-C2-N3-C4 -2°; C2-N3-C4-C5 -142°; S1-C2-N10-C11 179°; C2-N10-C11-C12 -177°", "relative_energy_kcal_per_mol": 3.11}
{"conformer": "5", "shape": "S1-C2-N3-C4 2°; C2-N3-C4-C5 -40°; S1-C2-N10-C11 -177°; C2-N10-C11-C12 -176°", "relative_energy_kcal_per_mol": 3.40}

C=C[C@H](CC(C)=O)OC/C=C/c1ccc(F)cc1

{"conformer": "1", "shape": "C1-C2-C3-C4 -123°; C2-C3-C4-C5 173°; C3-C4-C5-C6 144°; C2-C3-O8-C9 -82°; C3-O8-C9-C10 -67°", "relative_energy_kcal_per_mol": 0.00}
{"conformer": "2", "shape": "C1-C2-C3-C4 -116°; C2-C3-C4-C5 180°; C3-C4-C5-C6 115°; C2-C3-O8-C9 -71°; C3-O8-C9-C10 -171°", "relative_energy_kcal_per_mol": 1.36}
{"conformer": "3", "shape": "C1-C2-C3-C4 106°; C2-C3-C4-C5 66°; C3-C4-C5-C6 -169°; C2-C3-O8-C9 -79°; C3-O8-C9-C10 168°", "relative_energy_kcal_per_mol": 1.94}
{"conformer": "4", "shape": "C1-C2-C3-C4 -107°; C2-C3-C4-C5 73°; C3-C4-C5-C6 -159°; C2-C3-O8-C9 -69°; C3-O8-C9-C10 179°", "relative_energy_kcal_per_mol": 2.07}
{"conformer": "5", "shape": "C1-C2-C3-C4 -109°; C2-C3-C4-C5 74°; C3-C4-C5-C6 -159°; C2-C3-O8-C9 -67°; C3-O8-C9-C10 -174°", "relative_energy_kcal_per_mol": 2.21}

C=C[C@H](CC(C)=O)OC/C=C\c1ccc(F)cc1

{"conformer": "1", "shape": "C1-C2-C3-C4 -119°; C2-C3-C4-C5 179°; C3-C4-C5-C6 116°; C2-C3-O8-C9 -74°; C3-O8-C9-C10 -180°", "relative_energy_kcal_per_mol": 0.00}
{"conformer": "2", "shape": "C1-C2-C3-C4 -121°; C2-C3-C4-C5 -177°; C3-C4-C5-C6 -54°; C2-C3-O8-C9 -68°; C3-O8-C9-C10 -62°", "relative_energy_kcal_per_mol": 1.53}
{"conformer": "3", "shape": "C1-C2-C3-C4 -111°; C2-C3-C4-C5 74°; C3-C4-C5-C6 -163°; C2-C3-O8-C9 -67°; C3-O8-C9-C10 -171°", "relative_energy_kcal_per_mol": 2.48}
{"conformer": "4", "shape": "C1-C2-C3-C4 104°; C2-C3-C4-C5 66°; C3-C4-C5-C6 -169°; C2-C3-O8-C9 -79°; C3-O8-C9-C10 174°", "relative_energy_kcal_per_mol": 2.64}
{"conformer": "5", "shape": "C1-C2-C3-C4 105°; C2-C3-C4-C5 66°; C3-C4-C5-C6 -168°; C2-C3-O8-C9 -77°; C3-O8-C9-C10 176°", "relative_energy_kcal_per_mol": 2.79}

CCO[C@H]1C[C@H]2CCNC[C@H]2N1

{"conformer": "1", "shape": "C1-C2-O3-C4 -177°; C2-O3-C4-C5 -177°; C5 on C6 equatorial; N12 on C11 axial", "relative_energy_kcal_per_mol": 0.00}
{"conformer": "2", "shape": "C1-C2-O3-C4 -76°; C2-O3-C4-C5 -174°; C5 on C6 equatorial; N12 on C11 axial", "relative_energy_kcal_per_mol": 1.48}
{"conformer": "3", "shape": "C1-C2-O3-C4 -173°; C2-O3-C4-C5 -63°; C5 on C6 equatorial; N12 on C11 axial", "relative_energy_kcal_per_mol": 2.19}
{"conformer": "4", "shape": "C1-C2-O3-C4 -176°; C2-O3-C4-C5 177°", "relative_energy_kcal_per_mol": 2.33}
{"conformer": "5", "shape": "C1-C2-O3-C4 -110°; C2-O3-C4-C5 -65°; C5 on C6 equatorial; N12 on C11 axial", "relative_energy_kcal_per_mol": 3.53}

CCO[C@H]1C[C@H]2CCNC[C@@H]2N1

{"conformer": "1", "shape": "C1-C2-O3-C4 177°; C2-O3-C4-C5 174°; C5 on C6 equatorial; N12 on C11 equatorial", "relative_energy_kcal_per_mol": 0.00}
{"conformer": "2", "shape": "C1-C2-O3-C4 67°; C2-O3-C4-C5 149°; C5 on C6 equatorial; N12 on C11 equatorial", "relative_energy_kcal_per_mol": 1.21}
{"conformer": "3", "shape": "C1-C2-O3-C4 -86°; C2-O3-C4-C5 164°; C5 on C6 equatorial; N12 on C11 equatorial", "relative_energy_kcal_per_mol": 1.22}
{"conformer": "4", "shape": "C1-C2-O3-C4 -72°; C2-O3-C4-C5 96°; C5 on C6 equatorial; N12 on C11 equatorial", "relative_energy_kcal_per_mol": 1.49}
{"conformer": "5", "shape": "C1-C2-O3-C4 -176°; C2-O3-C4-C5 -73°; C5 on C6 equatorial; N12 on C11 equatorial", "relative_energy_kcal_per_mol": 2.38}